Reaction thermochemistry (calculated, gas phase, 298.15 K, from a machine-learned potential, ±0.02 eV):

reaction	reaction enthalpy (eV)	ΔG (eV)
CCCOCCl → C=CCOCCl + hydrogen, [H][H]	1.356	0.985
CC(O)COCCl → C=CCOCCl + water, O	0.621	0.135
ClCOCCCBr → C=CCOCCl + hydrogen bromide, Br	0.748	0.293
C=CCOCO + hydrogen chloride, Cl → C=CCOCCl + water, O	-0.069	-0.088